Computed positions (bohr), displacements from the relaxed shape (bohr), forces (hartree/bohr, ±0.00018) and work on the way back, half of force times distance (hartree), distorted molecules. Atoms in the order of the SMILES, hydrogens last

O=[N+]([O-])CC#Cc1ccncc1

Positions:
O1 1.738 4.775 6.435
N2 -0.333 3.834 6.306
O3 -1.183 2.289 7.522
C4 -1.799 4.303 3.776
C5 -0.930 2.264 1.800
C6 -0.565 0.959 0.218
C7 -0.010 -1.025 -1.452
C8 -0.107 -3.717 -0.929
C9 0.386 -5.467 -2.953
N10 1.711 -4.750 -5.250
C11 1.955 -2.329 -5.493
C12 1.259 -0.418 -3.887
H13 -3.809 4.430 4.253
H14 -1.125 6.166 3.133
H15 -1.128 -4.528 0.693
H16 0.182 -7.351 -2.587
H17 2.616 -1.962 -7.422
H18 1.561 1.546 -4.440

Displacements:
O1 0.036 -0.088 -0.050
N2 -0.010 0.015 0.148
O3 0.176 -0.078 -0.090
C4 -0.133 -0.050 0.076
C5 0.089 -0.162 -0.057
C6 -0.086 0.129 -0.102
C7 -0.165 0.028 0.058
C8 0.154 -0.106 0.102
C9 -0.004 -0.112 -0.072
N10 0.318 -0.016 -0.138
C11 0.173 -0.049 0.055
C12 0.051 -0.038 -0.054
H13 -0.137 0.094 0.120
H14 -0.079 -0.048 0.031
H15 -0.062 -0.309 -0.048
H16 0.092 0.000 -0.031
H17 0.017 -0.156 -0.061
H18 -0.009 -0.032 -0.159

Forces:
O1 0.0193 0.0200 0.0103
N2 0.0282 0.0593 -0.1230
O3 -0.0558 -0.0938 0.0982
C4 0.0339 -0.0028 -0.0233
C5 -0.0825 0.2223 0.2497
C6 0.0460 -0.1810 -0.1866
C7 0.0553 -0.0330 -0.0658
C8 -0.0279 0.0021 -0.0381
C9 0.0545 0.0907 -0.0164
N10 -0.0570 -0.0557 0.0761
C11 0.0107 0.0156 -0.0452
C12 -0.0351 0.0061 0.0571
H13 0.0064 -0.0123 -0.0060
H14 -0.0042 -0.0097 0.0007
H15 0.0102 0.0112 -0.0044
H16 -0.0063 -0.0474 0.0022
H17 0.0070 0.0152 0.0107
H18 -0.0027 -0.0069 0.0038

Work:
O1 0.0008
N2 0.0088
O3 0.0057
C4 0.0031
C5 0.0288
C6 0.0041
C7 0.0069
C8 0.0042
C9 0.0046
N10 0.0139
C11 0.0007
C12 0.0026
H13 0.0014
H14 -0.0004
H15 0.0019
H16 0.0003
H17 0.0015
H18 0.0002

Sum of the work: 0.0890 hartree. Energy above the relaxed shape: 0.0904 hartree

CC(C)c1ccnc([SiH3])n1

Positions:
C1 -4.373 1.466 -0.940
C2 -2.620 -0.629 -1.913
C3 -3.448 -3.121 -0.697
C4 0.018 -0.053 -1.276
C5 1.976 0.284 -3.128
C6 4.393 0.769 -2.233
N7 4.998 0.987 0.173
C8 3.070 0.642 1.844
Si9 3.845 0.966 5.241
N10 0.690 0.108 1.157
H11 -3.787 3.320 -1.852
H12 -4.208 1.740 1.006
H13 -6.262 1.157 -1.403
H14 -2.825 -0.709 -3.993
H15 -2.287 -4.703 -1.440
H16 -5.397 -3.535 -1.252
H17 -3.228 -3.037 1.282
H18 1.486 0.091 -5.101
H19 5.857 1.001 -3.693
H20 6.466 0.192 5.700
H21 2.023 -0.463 6.695
H22 3.672 3.825 5.964

Displacements:
C1 -0.035 -0.053 0.044
C2 0.017 -0.008 0.000
C3 -0.009 0.019 0.063
C4 -0.058 0.010 -0.004
C5 0.048 0.052 -0.014
C6 0.027 0.018 0.077
N7 0.029 0.024 0.044
C8 0.001 -0.004 0.063
Si9 -0.004 -0.046 0.002
N10 0.033 -0.042 -0.025
H11 0.014 -0.003 -0.033
H12 -0.016 0.056 -0.055
H13 0.037 0.024 0.072
H14 -0.048 0.036 -0.024
H15 -0.025 -0.017 0.000
H16 0.000 0.019 -0.003
H17 0.046 0.018 -0.006
H18 0.004 0.028 -0.003
H19 -0.031 -0.008 -0.041
H20 0.015 0.053 0.003
H21 -0.018 0.009 -0.051
H22 0.031 0.118 0.037

Forces:
C1 0.0409 0.0338 -0.0379
C2 -0.0274 -0.0010 -0.0004
C3 0.0063 -0.0150 -0.0397
C4 0.0581 0.0082 -0.0138
C5 -0.0337 -0.0071 0.0267
C6 0.0001 0.0008 -0.0336
N7 -0.0051 -0.0006 0.0191
C8 0.0037 -0.0026 -0.0334
Si9 0.0044 0.0337 0.0107
N10 -0.0118 0.0009 0.0124
H11 -0.0085 -0.0195 0.0102
H12 0.0045 0.0000 0.0326
H13 -0.0317 -0.0091 -0.0094
H14 0.0028 -0.0026 0.0096
H15 -0.0052 0.0078 0.0063
H16 0.0017 0.0017 0.0055
H17 -0.0002 0.0011 0.0223
H18 0.0059 0.0019 -0.0014
H19 -0.0009 0.0001 0.0135
H20 0.0009 -0.0030 0.0004
H21 -0.0048 -0.0051 0.0060
H22 0.0000 -0.0243 -0.0059

Work:
C1 0.0024
C2 0.0002
C3 0.0014
C4 0.0016
C5 0.0012
C6 0.0013
N7 -0.0003
C8 0.0010
Si9 0.0008
N10 0.0004
H11 0.0002
H12 0.0009
H13 0.0010
H14 0.0002
H15 0.0000
H16 0.0000
H17 0.0001
H18 0.0000
H19 0.0003
H20 0.0001
H21 0.0001
H22 0.0015

Sum of the work: 0.0144 hartree. Energy above the relaxed shape: 0.0146 hartree

C[Si](C)(C)CC(=O)CC=O

Positions:
C1 2.571 4.766 0.551
Si2 0.499 1.947 0.491
C3 0.824 0.301 3.458
C4 -2.835 2.826 -0.112
C5 1.685 -0.090 -2.264
C6 -0.214 -2.140 -2.775
O7 -1.838 -2.058 -4.432
C8 0.054 -4.541 -1.177
C9 -2.426 -5.144 -0.050
O10 -2.826 -5.529 2.188
H11 4.569 4.399 0.769
H12 1.984 6.058 2.059
H13 2.371 5.833 -1.190
H14 0.368 1.426 5.135
H15 2.849 -0.451 3.809
H16 -0.395 -1.487 3.621
H17 -3.496 4.108 1.421
H18 -3.109 3.817 -1.933
H19 -4.017 1.229 -0.112
H20 3.500 -0.734 -1.804
H21 1.708 1.195 -3.985
H22 1.480 -4.365 0.252
H23 0.615 -6.184 -2.476
H24 -4.012 -5.255 -1.411

Displacements:
C1 -0.001 -0.068 0.040
Si2 -0.005 -0.032 0.011
C3 -0.023 0.089 -0.050
C4 0.022 -0.030 -0.034
C5 0.067 -0.032 0.008
C6 -0.072 0.041 0.046
O7 -0.048 0.003 -0.019
C8 -0.032 0.015 0.025
C9 0.023 0.030 0.000
O10 -0.068 -0.011 0.005
H11 0.018 0.083 0.011
H12 -0.068 -0.030 -0.003
H13 -0.036 -0.065 0.056
H14 0.013 -0.016 0.046
H15 0.057 -0.038 0.014
H16 -0.018 -0.044 0.013
H17 0.042 0.009 0.003
H18 -0.022 -0.015 -0.054
H19 0.054 0.038 0.005
H20 0.000 0.028 0.000
H21 -0.015 0.036 -0.053
H22 -0.020 0.033 -0.027
H23 0.024 -0.088 0.007
H24 0.024 -0.009 -0.018

Forces:
C1 -0.0056 0.0126 -0.0004
Si2 0.0063 0.0099 -0.0193
C3 0.0157 -0.0564 0.0350
C4 0.0076 0.0351 0.0017
C5 -0.0473 0.0273 -0.0249
C6 0.0086 -0.0105 -0.0236
O7 0.0138 0.0054 0.0205
C8 0.0101 -0.0146 -0.0220
C9 -0.0255 -0.0139 0.0164
O10 0.0081 0.0053 -0.0145
H11 0.0044 -0.0049 0.0029
H12 0.0017 -0.0027 0.0002
H13 -0.0009 0.0017 -0.0046
H14 -0.0004 0.0020 -0.0048
H15 -0.0294 0.0144 -0.0082
H16 0.0142 0.0252 -0.0039
H17 0.0036 -0.0075 -0.0098
H18 0.0029 -0.0047 0.0088
H19 -0.0172 -0.0225 0.0000
H20 0.0260 -0.0139 0.0048
H21 0.0022 -0.0150 0.0213
H22 0.0065 0.0011 0.0084
H23 -0.0093 0.0247 0.0144
H24 0.0038 0.0020 0.0017

Work:
C1 0.0004
Si2 0.0003
C3 0.0036
C4 0.0005
C5 0.0021
C6 0.0011
O7 0.0005
C8 0.0005
C9 0.0005
O10 0.0003
H11 0.0001
H12 0.0000
H13 0.0002
H14 0.0001
H15 0.0012
H16 0.0007
H17 0.0000
H18 0.0002
H19 0.0009
H20 0.0002
H21 0.0009
H22 0.0002
H23 0.0011
H24 0.0000

Sum of the work: 0.0156 hartree. Energy above the relaxed shape: 0.0158 hartree

C=CCC(=S)NC(C)=O

Positions:
C1 0.116 -4.763 3.614
C2 0.305 -2.429 2.695
C3 2.329 -1.661 0.851
C4 1.251 -1.278 -1.758
S5 1.662 -3.328 -4.032
N6 -0.191 0.840 -2.227
C7 -0.669 2.951 -0.726
C8 -2.221 4.922 -2.072
O9 0.083 3.184 1.418
H10 -1.353 -5.261 4.940
H11 1.434 -6.230 3.067
H12 -1.021 -0.979 3.257
H13 3.734 -3.150 0.696
H14 3.218 0.081 1.491
H15 -1.095 0.900 -4.536
H16 -2.608 6.456 -0.770
H17 -1.191 5.644 -3.701
H18 -3.992 4.115 -2.742

Displacements:
C1 0.000 0.000 0.000
C2 0.000 0.000 0.000
C3 0.000 0.000 0.000
C4 0.000 0.000 0.000
S5 0.000 0.000 0.000
N6 0.000 0.000 0.000
C7 0.000 0.000 0.000
C8 0.000 0.000 0.000
O9 0.000 0.000 0.000
H10 0.000 0.000 0.000
H11 0.000 0.000 0.000
H12 0.000 0.000 0.000
H13 0.000 0.000 0.000
H14 0.000 0.000 0.000
H15 -0.208 0.014 -0.534
H16 0.000 0.000 0.000
H17 0.000 0.000 0.000
H18 0.000 0.000 0.000

Forces:
C1 0.0005 -0.0005 -0.0001
C2 0.0002 0.0000 -0.0003
C3 -0.0001 -0.0001 0.0016
C4 -0.0045 0.0028 -0.0085
S5 0.0004 -0.0009 -0.0004
N6 -0.0348 0.0024 -0.0870
C7 -0.0024 0.0016 -0.0050
C8 -0.0003 0.0008 0.0008
O9 0.0007 -0.0011 0.0005
H10 0.0000 0.0000 0.0000
H11 -0.0003 0.0002 0.0001
H12 -0.0001 0.0003 0.0000
H13 -0.0002 0.0002 -0.0001
H14 0.0000 0.0001 -0.0001
H15 0.0408 -0.0059 0.0982
H16 0.0000 0.0000 -0.0001
H17 0.0001 -0.0001 0.0001
H18 0.0001 -0.0001 0.0001

Work:
C1 0.0000
C2 0.0000
C3 0.0000
C4 0.0000
S5 0.0000
N6 0.0000
C7 0.0000
C8 0.0000
O9 0.0000
H10 0.0000
H11 0.0000
H12 0.0000
H13 0.0000
H14 0.0000
H15 0.0305
H16 0.0000
H17 0.0000
H18 0.0000

Sum of the work: 0.0305 hartree. Energy above the relaxed shape: 0.0416 hartree